Distorted molecules, computed positions (nm) and forces (kJ/mol/nm, ±9). Atoms in the order of the SMILES, hydrogens last

**C[Si](C)(C)BCCc1ccccc1**

Energy above the relaxed shape: 196.8 kJ/mol

atom x y z Fx Fy Fz
C1 0.1097 0.0978 -0.2138 -553 -3540 76
Si2 0.1181 0.1385 -0.0377 1313 423 1220
C3 0.2704 0.2520 -0.0191 -1266 2382 1072
C4 -0.0319 0.2334 0.0189 -1009 -2542 -314
B5 0.1511 -0.0253 0.0810 -326 -281 -122
C6 0.1554 -0.1769 0.0205 2832 1534 8220
C7 0.0419 -0.2461 0.0940 -1377 -1910 -4527
C8 -0.0892 -0.1781 0.0604 -1294 68 -240
C9 -0.1411 -0.1812 -0.0750 -2823 3048 5721
C10 -0.2678 -0.1130 -0.0937 3256 -2227 -2588
C11 -0.3300 -0.0454 0.0033 -1068 836 2114
C12 -0.2824 -0.0440 0.1346 1991 -1103 -116
C13 -0.1646 -0.1134 0.1660 1270 -43 -975
H14 0.0867 0.1739 -0.2776 -328 2333 -1550
H15 0.0207 0.0281 -0.2266 1055 366 63
H16 0.2011 0.0463 -0.2509 -604 237 246
H17 0.2575 0.3506 -0.0782 -46 -1372 851
H18 0.2839 0.2831 0.0902 -155 -352 -1324
H19 0.3631 0.2145 -0.0522 1055 -794 -380
H20 -0.1231 0.1648 0.0079 1044 975 -16
H21 -0.0425 0.3188 -0.0430 -297 1023 -187
H22 -0.0220 0.2499 0.1240 -4 655 580
H23 0.1551 -0.0099 0.2056 66 -300 -1079
H24 0.2565 -0.2194 0.0692 -1772 606 -1373
H25 0.1563 -0.1795 -0.0767 -162 -573 -5064
H26 0.0355 -0.3503 0.0450 -49 1078 931
H27 0.0495 -0.2609 0.1950 679 7 2381
H28 -0.0940 -0.2341 -0.1454 1543 -1663 -2651
H29 -0.2981 -0.1190 -0.1982 -646 340 345
H30 -0.4226 0.0047 -0.0109 -546 356 -533
H31 -0.3207 0.0122 0.2150 -1035 589 425
H32 -0.1173 -0.1076 0.2684 -744 -160 -1207

Bond to hydrogen, length, relaxed length, force on H away from its neighbour:
C1–H14 0.1019 0.1092 2786
C1–H15 0.1138 0.1091 -1057
C1–H16 0.1113 0.1091 -688
C3–H17 0.1157 0.1093 -1599
C3–H18 0.1144 0.1091 -1379
C3–H19 0.1053 0.1091 1331
C4–H20 0.1146 0.1092 -1412
C4–H21 0.1060 0.1092 963
C4–H22 0.1068 0.1091 671
B5–H23 0.1256 0.1201 -1105
C6–H24 0.1200 0.1096 -2265
C6–H25 0.0972 0.1092 5076
C7–H26 0.1153 0.1091 -1367
C7–H27 0.1024 0.1090 2399
C9–H28 0.0999 0.1084 3477
C10–H29 0.1090 0.1082 -170
C11–H30 0.1062 0.1082 715
C12–H31 0.1053 0.1082 1015
C13–H32 0.1129 0.1083 -1414

**COC/C(=N/CC(F)(F)F)OC**

Energy above the relaxed shape: 195.6 kJ/mol

atom x y z Fx Fy Fz
C1 -0.0556 -0.0523 -0.2350 -2951 -6603 -5585
O2 0.0612 -0.1171 -0.2098 1078 1424 1407
C3 0.1224 -0.0207 -0.1268 1678 -167 804
C4 0.0514 -0.0050 0.0053 54 34 111
N5 -0.0056 0.1051 0.0326 59 -24 13
C6 -0.0722 0.1130 0.1606 -1 18 -14
C7 -0.1320 0.2502 0.1772 -18 38 14
F8 -0.1949 0.2589 0.2955 7 -12 -2
F9 -0.0395 0.3464 0.1743 -1 -12 -9
F10 -0.2219 0.2779 0.0825 10 -9 -3
O11 0.0452 -0.1093 0.0910 -26 12 -29
C12 0.1253 -0.2250 0.0655 17 -26 -2
H13 -0.0594 0.0197 -0.3085 522 2265 -780
H14 -0.1367 -0.0639 -0.1726 -1116 480 2080
H15 -0.1020 -0.1526 -0.3228 516 2523 1859
H16 0.2250 -0.0539 -0.1119 116 121 135
H17 0.1231 0.0777 -0.1739 39 -38 -11
H18 -0.1532 0.0405 0.1694 2 -5 -7
H19 -0.0037 0.0965 0.2439 8 -10 9
H20 0.2310 -0.2013 0.0768 8 4 5
H21 0.0966 -0.2972 0.1411 2 3 -17
H22 0.1062 -0.2646 -0.0338 -3 -16 21

Bond to hydrogen, length, relaxed length, force on H away from its neighbour:
C1–H13 0.1030 0.1092 2121
C1–H14 0.1030 0.1092 2085
C1–H15 0.1411 0.1086 -3119
C3–H16 0.1089 0.1089 91
C3–H17 0.1091 0.1091 -29
C6–H18 0.1091 0.1091 1
C6–H19 0.1091 0.1091 13
C12–H20 0.1089 0.1089 9
C12–H21 0.1084 0.1084 -14
C12–H22 0.1086 0.1086 -13

**N#CC(N)(N)CC(N)=O**

Energy above the relaxed shape: 23.4 kJ/mol

atom x y z Fx Fy Fz
N1 -0.2017 -0.2710 0.0644 291 233 -14
C2 -0.1213 -0.1876 0.0626 -629 -289 262
C3 -0.0218 -0.0797 0.0595 81 1269 -166
N4 0.1057 -0.1415 0.0396 153 -500 -804
N5 -0.0364 0.0051 0.1798 -163 -866 461
C6 -0.0554 0.0080 -0.0657 2020 47 1625
C7 0.0435 0.1229 -0.0814 -537 96 -522
N8 0.0193 0.2031 -0.1895 32 -1316 1300
O9 0.1335 0.1435 -0.0029 481 224 112
H10 0.1283 -0.2069 0.1107 -81 -646 615
H11 0.1780 -0.0735 0.0403 468 767 -124
H12 0.0363 0.0778 0.1780 -331 -671 83
H13 -0.0266 -0.0566 0.2633 54 947 -828
H14 -0.1490 0.0499 -0.0515 -1914 707 216
H15 -0.0543 -0.0519 -0.1512 0 -933 -1319
H16 0.0796 0.2788 -0.2055 558 880 -292
H17 -0.0572 0.1826 -0.2481 -481 54 -608

Bond to hydrogen, length, relaxed length, force on H away from its neighbour:
N4–H10 0.0992 0.1013 848
N4–H11 0.0993 0.1013 865
N5–H12 0.1028 0.1014 -710
N5–H13 0.1043 0.1010 -1218
C6–H14 0.1035 0.1089 2046
C6–H15 0.1044 0.1089 1616
N8–H16 0.0981 0.1003 1070
N8–H17 0.0985 0.1001 724